## Deprotonation enthalpies of O=C(CCO)SCc1cccs1, computed (gas phase, 298.15 K, ±0.5 kcal/mol)

| ion formed | atom | deprotonation enthalpy (kcal/mol) |
| --- | --- | --- |
| O=C([CH-]CO)SCc1cccs1 | C | 349.9 |
| O=C(CC[O-])SCc1cccs1 | O | 365.0 |